## Conformers (calculated, isolated molecules, atoms numbered as in the SMILES, hydrogens last, machine-learned potential, ±0.4 kJ/mol)

### CC[C@@](C)(c1nc(/C=N/OC)sc1N(C)C)[C@@H](/C=N\O)C(=O)O

conformer  shape                                                                                                                            relative energy (kJ/mol)
1          C1-C2-C3-C4 -51°; C2-C3-C5-N6 6°; N6-C7-C8-N9 180°; C8-N9-O10-C11 180°; S12-C13-N14-C15 -68°                                     0.0
2          C1-C2-C3-C4 -167°; C2-C3-C5-N6 113°; N6-C7-C8-N9 179°; C8-N9-O10-C11 179°; S12-C13-N14-C15 63°; hydrogen bond O23-H···N6 1.74 Å  1.1
3          C1-C2-C3-C4 178°; C2-C3-C5-N6 105°; N6-C7-C8-N9 179°; C8-N9-O10-C11 179°; S12-C13-N14-C15 -55°                                   3.9
4          C1-C2-C3-C4 -178°; C2-C3-C5-N6 136°; N6-C7-C8-N9 -180°; C8-N9-O10-C11 -180°; S12-C13-N14-C15 60°                                 9.1
5          C1-C2-C3-C4 35°; C2-C3-C5-N6 50°; N6-C7-C8-N9 -179°; C8-N9-O10-C11 179°; S12-C13-N14-C15 59°                                     16.2

### CC[C@@](C)(c1nc(/C=N/OC)sc1N(C)C)[C@H](/C=N/O)C(=O)O

conformer  shape                                                                                           relative energy (kJ/mol)
1          C1-C2-C3-C4 -66°; C2-C3-C5-N6 44°; N6-C7-C8-N9 -178°; C8-N9-O10-C11 -179°; S12-C13-N14-C15 57°  0.0
2          C1-C2-C3-C4 -60°; C2-C3-C5-N6 32°; N6-C7-C8-N9 -179°; C8-N9-O10-C11 179°; S12-C13-N14-C15 49°   1.8
3          C1-C2-C3-C4 -54°; C2-C3-C5-N6 11°; N6-C7-C8-N9 -179°; C8-N9-O10-C11 -179°; S12-C13-N14-C15 56°  2.4
4          C1-C2-C3-C4 -64°; C2-C3-C5-N6 40°; N6-C7-C8-N9 -179°; C8-N9-O10-C11 -180°; S12-C13-N14-C15 53°  3.2

### CC[C@@](C)(c1nc(/C=N/OC)sc1N(C)C)[C@H](/C=N\O)C(=O)O

conformer  shape                                                                                             relative energy (kJ/mol)
1          C1-C2-C3-C4 -64°; C2-C3-C5-N6 -128°; N6-C7-C8-N9 -180°; C8-N9-O10-C11 180°; S12-C13-N14-C15 -54°  0.0
2          C1-C2-C3-C4 -62°; C2-C3-C5-N6 32°; N6-C7-C8-N9 -179°; C8-N9-O10-C11 -179°; S12-C13-N14-C15 -78°   1.4
3          C1-C2-C3-C4 -64°; C2-C3-C5-N6 40°; N6-C7-C8-N9 -178°; C8-N9-O10-C11 -179°; S12-C13-N14-C15 55°    1.4
4          C1-C2-C3-C4 -179°; C2-C3-C5-N6 -68°; N6-C7-C8-N9 179°; C8-N9-O10-C11 179°; S12-C13-N14-C15 74°    2.5
5          C1-C2-C3-C4 171°; C2-C3-C5-N6 -3°; N6-C7-C8-N9 -179°; C8-N9-O10-C11 -179°; S12-C13-N14-C15 63°    8.3

### CC[C@@](C)(c1nc[nH]n1)[C@@H](S)Br

conformer  shape                                                                        relative energy (kJ/mol)
1          C1-C2-C3-C4 -64°; C2-C3-C5-N6 61°; C2-C3-C10-S11 64°; C3-C10-S11-H24 -173°   0.0
2          C1-C2-C3-C4 174°; C2-C3-C5-N6 79°; C2-C3-C10-S11 57°; C3-C10-S11-H24 -173°   2.6
3          C1-C2-C3-C4 -63°; C2-C3-C5-N6 -119°; C2-C3-C10-S11 61°; C3-C10-S11-H24 68°   3.4
4          C1-C2-C3-C4 64°; C2-C3-C5-N6 -179°; C2-C3-C10-S11 168°; C3-C10-S11-H24 48°   3.6
5          C1-C2-C3-C4 -51°; C2-C3-C5-N6 -172°; C2-C3-C10-S11 168°; C3-C10-S11-H24 44°  5.9

### CC[C@@](C)(c1nc[nH]n1)[C@H](S)Br

conformer  shape                                                                        relative energy (kJ/mol)
1          C1-C2-C3-C4 -56°; C2-C3-C5-N6 61°; C2-C3-C10-S11 -46°; C3-C10-S11-H24 -49°   0.0
2          C1-C2-C3-C4 -63°; C2-C3-C5-N6 66°; C2-C3-C10-S11 -175°; C3-C10-S11-H24 70°   0.6
3          C1-C2-C3-C4 173°; C2-C3-C5-N6 77°; C2-C3-C10-S11 177°; C3-C10-S11-H24 162°   1.5
4          C1-C2-C3-C4 -48°; C2-C3-C5-N6 -179°; C2-C3-C10-S11 62°; C3-C10-S11-H24 171°  3.8
5          C1-C2-C3-C4 -51°; C2-C3-C5-N6 8°; C2-C3-C10-S11 62°; C3-C10-S11-H24 171°     7.5

### CC[C@@](C)(c1nn[nH]c1CC(C)C)[C@@H](C)N

conformer  shape                                                                                             relative energy (kJ/mol)
1          C1-C2-C3-C4 -63°; C2-C3-C5-N6 61°; N8-C9-C10-C11 -92°; C9-C10-C11-C12 -174°; C2-C3-C14-C15 68°    0.0
2          C1-C2-C3-C4 -62°; C2-C3-C5-N6 42°; N8-C9-C10-C11 -88°; C9-C10-C11-C12 -175°; C2-C3-C14-C15 68°    1.5
3          C1-C2-C3-C4 -63°; C2-C3-C5-N6 47°; N8-C9-C10-C11 47°; C9-C10-C11-C12 -179°; C2-C3-C14-C15 67°     2.9
4          C1-C2-C3-C4 -57°; C2-C3-C5-N6 36°; N8-C9-C10-C11 -92°; C9-C10-C11-C12 -176°; C2-C3-C14-C15 -178°  4.6
5          C1-C2-C3-C4 -57°; C2-C3-C5-N6 47°; N8-C9-C10-C11 -63°; C9-C10-C11-C12 -62°; C2-C3-C14-C15 -169°   4.6